## Calculated conformers (gas phase, atoms numbered as in the SMILES, hydrogens last, from a machine-learned potential, ±0.1 kcal/mol)

### COC(=O)CN(C=O)Cc1ccco1

conformer: shape, energy above the lowest (kcal/mol)
1: C1-O2-C3-O4 -1°; O2-C3-C5-N6 180°; C3-C5-N6-C7 107°; C5-N6-C7-O8 1°; C5-N6-C9-C10 -58°, 0.00
2: C1-O2-C3-O4 -1°; O2-C3-C5-N6 -178°; C3-C5-N6-C7 95°; C5-N6-C7-O8 4°; C5-N6-C9-C10 -73°, 0.72
3: C1-O2-C3-O4 1°; O2-C3-C5-N6 -179°; C3-C5-N6-C7 -100°; C5-N6-C7-O8 -4°; C5-N6-C9-C10 67°, 0.90
4: C1-O2-C3-O4 0°; O2-C3-C5-N6 175°; C3-C5-N6-C7 111°; C5-N6-C7-O8 -178°; C5-N6-C9-C10 -45°, 0.94
5: C1-O2-C3-O4 0°; O2-C3-C5-N6 -176°; C3-C5-N6-C7 -114°; C5-N6-C7-O8 -177°; C5-N6-C9-C10 73°, 1.14

### CC(C)[C@@H]1CCC[C@@H]2CCC[C@@H]21

1: C1-C2-C4-C5 -57°; C2 on C4 equatorial; C9 on C8 equatorial; C11 on C12 axial, 0.00
2: C1-C2-C4-C5 54°; C2 on C4 equatorial; C9 on C8 equatorial; C11 on C12 axial, 1.52
3: C1-C2-C4-C5 -80°; C2 on C4 equatorial; C9 on C8 equatorial; C11 on C12 axial, 1.57
4: C1-C2-C4-C5 -179°, 3.45
5: C1-C2-C4-C5 -179°, 4.45

### CC(C)[C@@H]1CCC[C@@H]2CCC[C@H]21

1: C1-C2-C4-C5 62°; C2 on C4 equatorial; C9 on C8 equatorial; C11 on C12 equatorial, 0.00
2: C1-C2-C4-C5 -156°; C2 on C4 equatorial; C9 on C8 equatorial; C11 on C12 equatorial, 0.88
3: C1-C2-C4-C5 -31°; C2 on C4 equatorial; C9 on C8 equatorial; C11 on C12 equatorial, 2.19
4: C1-C2-C4-C5 56°, 6.05
5: C1-C2-C4-C5 60°, 6.83